# Reaction enthalpies from bond strengths, calculated (gas phase, 298.15 K, bond dissociation enthalpies in kcal/mol, from a machine-learned potential, ±0.6 kcal/mol)

CC(=O)Oc1cnc(Br)nc1 + hydrogen peroxide, OO -> peracetic acid, CC(=O)OO + Oc1cnc(Br)nc1; broken O-C in CC(=O)Oc1cnc(Br)nc1 100.0, O-O in hydrogen peroxide, OO 50.1; formed O-O in peracetic acid, CC(=O)OO 45.8, C-O in Oc1cnc(Br)nc1 111.6; ΔH 150.1 - 157.4 = -7.3 kcal/mol

CC(=O)Oc1cnc(C)nc1 + chloromethane, CCl -> methyl acetate, COC(C)=O + Cc1ncc(Cl)cn1; broken O-C in CC(=O)Oc1cnc(C)nc1 99.8, C-Cl in chloromethane, CCl 83.6; formed O-C in methyl acetate, COC(C)=O 87.2, C-Cl in Cc1ncc(Cl)cn1 96.9; ΔH 183.4 - 184.1 = -0.7 kcal/mol

CC(=O)Oc1cnc(C=O)nc1 + hydrogen fluoride, F -> O=CF + CC(=O)Oc1cncnc1; broken C-C in CC(=O)Oc1cnc(C=O)nc1 92.3, F-H in hydrogen fluoride, F 136.3; formed C-F in O=CF 120.5, C-H in CC(=O)Oc1cncnc1 109.8; ΔH 228.6 - 230.3 = -1.7 kcal/mol

CC(=O)Oc1cnc(CN)nc1 + chloromethane, CCl -> CCc1ncc(OC(C)=O)cn1 + NCl; broken C-N in CC(=O)Oc1cnc(CN)nc1 76.0, C-Cl in chloromethane, CCl 83.6; formed C-C in CCc1ncc(OC(C)=O)cn1 80.2, N-Cl in NCl 61.3; ΔH 159.6 - 141.5 = 18.1 kcal/mol

CC(=O)Oc1cnc(N(C)C)nc1 + hydrogen, [H][H] -> CC(=O)Oc1cncnc1 + dimethylamine, CNC; broken C-N in CC(=O)Oc1cnc(N(C)C)nc1 103.0, H-H in hydrogen, [H][H] 104.1; formed C-H in CC(=O)Oc1cncnc1 109.8, N-H in dimethylamine, CNC 93.8; ΔH 207.1 - 203.6 = 3.5 kcal/mol